# Isomers of C6H4F6O2, calculated (gas phase, 298.15 K, ±1 kJ/mol)

isomer: ΔH relative to the lowest isomer listed (kJ/mol)
- C=C(/C=C\OC(F)(F)F)OC(F)(F)F: 10
- C=C(/C=C/OC(F)(F)F)OC(F)(F)F: 0